Computed conformers (gas phase, atoms numbered as in the SMILES, hydrogens last, machine-learned potential, ±0.1 kcal/mol)

O=C(O)CC1=CCC[C@H]1[N+](=O)[O-]

| conformer | shape | ΔE (kcal/mol) |
| --- | --- | --- |
| 1 | O1-C2-O3-H13 1°; O1-C2-C4-C5 2°; C2-C4-C5-C6 121°; C8-C9-N10-O11 -165° | 0.00 |
| 2 | O1-C2-O3-H13 0°; O1-C2-C4-C5 -130°; C2-C4-C5-C6 104°; C8-C9-N10-O11 -161° | 1.50 |
| 3 | O1-C2-O3-H13 -1°; O1-C2-C4-C5 -2°; C2-C4-C5-C6 6°; C8-C9-N10-O11 -160° | 1.95 |
| 4 | O1-C2-O3-H13 -1°; O1-C2-C4-C5 25°; C2-C4-C5-C6 -92°; C8-C9-N10-O11 -163° | 2.23 |

C=C(C)CN(C=O)CC

| conformer | shape | ΔE (kcal/mol) |
| --- | --- | --- |
| 1 | C1-C2-C4-N5 -125°; C2-C4-N5-C6 -118°; C4-N5-C6-O7 -177°; C4-N5-C8-C9 86° | 0.00 |
| 2 | C1-C2-C4-N5 -119°; C2-C4-N5-C6 -110°; C4-N5-C6-O7 178°; C4-N5-C8-C9 -97° | 0.16 |
| 3 | C1-C2-C4-N5 9°; C2-C4-N5-C6 -103°; C4-N5-C6-O7 -179°; C4-N5-C8-C9 91° | 0.37 |
| 4 | C1-C2-C4-N5 -9°; C2-C4-N5-C6 99°; C4-N5-C6-O7 1°; C4-N5-C8-C9 -77° | 0.83 |
| 5 | C1-C2-C4-N5 7°; C2-C4-N5-C6 -82°; C4-N5-C6-O7 177°; C4-N5-C8-C9 -77° | 1.61 |